Bond dissociation enthalpies, computed (isolated molecules, 298.15 K, ±0.4 kcal/mol):

Brc1ccnnc1

bond,radicals formed,bond dissociation enthalpy (kcal/mol)
C-Br,[Br] (bromine atom) + [c]1ccnnc1,79.5
C-H,Brc1[c]cnnc1 + [H] (hydrogen atom),112.7
C-H,Brc1c[c]nnc1 + [H] (hydrogen atom),109.0
C-H,Brc1[c]nncc1 + [H] (hydrogen atom),109.9

Brc1ccnnn1

bond,radicals formed,bond dissociation enthalpy (kcal/mol)
C-Br,[Br] (bromine atom) + [c]1ccnnn1,75.7
C-H,Brc1[c]cnnn1 + [H] (hydrogen atom),112.6
C-H,Brc1c[c]nnn1 + [H] (hydrogen atom),108.3